Reaction enthalpies from bond strengths (computed, gas phase, 298.15 K, bond dissociation enthalpies in kJ/mol, ±2 kJ/mol)

COc1ccc(O)o1 + Cl -> COc1cc(Cl)c(O)o1 + [H][H]; broken C-H in COc1ccc(O)o1 505.1, Cl-H in Cl 431.1; formed C-Cl in COc1cc(Cl)c(O)o1 426.0, H-H in [H][H] 435.4; ΔH 936.2 - 861.4 = 74.8 kJ/mol

Cc1ccc(C#N)o1 + N -> Cc1oc(C#N)cc1N + [H][H]; broken C-H in Cc1ccc(C#N)o1 504.4, N-H in N 448.6; formed C-N in Cc1oc(C#N)cc1N 449.2, H-H in [H][H] 435.4; ΔH 953.0 - 884.6 = 68.4 kJ/mol

Cc1ccc(C2CC2)o1 + S -> Cc1ccc(S)o1 + C1CC1; broken C-C in Cc1ccc(C2CC2)o1 506.4, S-H in S 380.5; formed C-S in Cc1ccc(S)o1 397.3, C-H in C1CC1 454.7; ΔH 886.9 - 852.0 = 34.9 kJ/mol